# Geometry and vibrations, calculated (isolated molecules, Å, at the energy minimum)

## Sc1cccc2ccccc12, C10H8S

19
C10H8S
S 1.5443 1.0587 -2.6518
C 0.2233 0.7581 -1.5077
C -1.0154 1.2637 -1.8225
C -2.1013 1.1265 -0.9316
C -1.9392 0.4584 0.2515
C -0.6785 -0.0838 0.6048
C -0.5012 -0.7794 1.8256
C 0.7233 -1.2853 2.1761
C 1.8301 -1.1029 1.3214
C 1.6892 -0.4353 0.1306
C 0.4317 0.0806 -0.2678
H 1.9457 -0.2118 -2.7839
H -1.1558 1.7626 -2.7710
H -3.0632 1.5390 -1.2004
H -2.7688 0.3341 0.9347
H -1.3551 -0.9024 2.4789
H 0.8462 -1.8149 3.1100
H 2.7985 -1.4863 1.6104
H 2.5464 -0.2794 -0.5074

Harmonic vibrations (cm^-1): 112, 167, 187, 228, 238, 390, 411, 423, 472, 516, 536, 543, 630, 675, 744, 783, 802, 808, 839, 876, 917, 945, 975, 990, 995, 1001, 1043, 1080, 1160, 1162, 1180, 1226, 1236, 1281, 1363, 1403, 1416, 1467, 1492, 1546, 1614, 1634, 1668, 2687, 3176, 3180, 3189, 3193, 3202, 3207, 3212
Zero-point energy: 91.8 kcal/mol
Entropy at 298.15 K (vibrations below 60 cm^-1 counted as 60): 383.1 J/(mol K)
Rotational constants (GHz): 1.536, 0.917, 0.576

## c1ccc2c(C3CCC3)cccc2c1, C14H14

28
C14H14
C 0.3559 -0.3077 3.7011
C 0.3914 -1.3779 2.7835
C 0.1500 -1.1585 1.4502
C -0.1402 0.1413 0.9625
C -0.3940 0.3961 -0.4224
C -0.3280 -0.7255 -1.4152
C -0.4482 -0.4446 -2.9297
C 0.5473 -1.5978 -3.1728
C 1.0322 -1.4132 -1.7211
C -0.7016 1.6771 -0.8138
C -0.7563 2.7428 0.1129
C -0.4972 2.5199 1.4371
C -0.1864 1.2141 1.8924
C 0.0704 0.9591 3.2618
H 0.5501 -0.4903 4.7486
H 0.6093 -2.3771 3.1335
H 0.1789 -1.9895 0.7614
H -1.0519 -1.4995 -1.1442
H -1.4350 -0.4976 -3.3844
H 0.0158 0.5079 -3.1838
H 0.0290 -2.5479 -3.2943
H 1.2735 -1.4814 -3.9730
H 1.8411 -0.6850 -1.6618
H 1.3054 -2.2988 -1.1517
H -0.9133 1.8809 -1.8539
H -1.0027 3.7363 -0.2346
H -0.5299 3.3303 2.1533
H 0.0343 1.7864 3.9586

Harmonic vibrations (cm^-1): 60, 83, 139, 164, 178, 228, 299, 321, 411, 441, 472, 483, 529, 555, 582, 640, 655, 723, 745, 789, 794, 806, 810, 819, 876, 907, 921, 925, 942, 962, 972, 988, 997, 1006, 1028, 1044, 1082, 1108, 1135, 1161, 1178, 1188, 1202, 1229, 1248, 1256, 1263, 1270, 1276, 1286, 1294, 1359, 1380, 1410, 1434, 1471, 1483, 1492, 1499, 1518, 1552, 1630, 1640, 1670, 3030, 3060, 3063, 3068, 3117, 3121, 3135, 3174, 3176, 3186, 3189, 3201, 3203, 3214
Zero-point energy: 150.0 kcal/mol
Entropy at 298.15 K (vibrations below 60 cm^-1 counted as 60): 430.0 J/(mol K)
Rotational constants (GHz): 1.251, 0.539, 0.389

## C#C[C@H](CC)NC(=O)c1ccccc1, C12H13NO

27
C12H13NO
C 3.7176 0.7643 1.5314
C 2.8372 0.0825 1.0706
C 1.7811 -0.7252 0.4551
C 2.2000 -1.2476 -0.9234
C 3.3866 -2.1941 -0.8464
N 0.5627 0.0657 0.3896
C -0.6468 -0.5434 0.2783
O -0.7633 -1.7590 0.2824
C -1.8274 0.3661 0.1510
C -1.8329 1.6721 0.6398
C -2.9649 2.4664 0.4944
C -4.0917 1.9617 -0.1446
C -4.0909 0.6561 -0.6269
C -2.9655 -0.1419 -0.4726
H 4.4930 1.3530 1.9554
H 1.5619 -1.5820 1.0946
H 2.4309 -0.3918 -1.5604
H 1.3334 -1.7568 -1.3439
H 3.6509 -2.5614 -1.8363
H 4.2594 -1.6965 -0.4257
H 3.1530 -3.0562 -0.2216
H 0.6423 1.0507 0.2130
H -0.9731 2.0647 1.1661
H -2.9687 3.4737 0.8860
H -4.9702 2.5808 -0.2598
H -4.9674 0.2609 -1.1199
H -2.9468 -1.1628 -0.8261

Harmonic vibrations (cm^-1): 34, 42, 65, 87, 104, 151, 173, 185, 248, 268, 286, 317, 391, 410, 438, 453, 480, 535, 601, 625, 646, 672, 679, 703, 724, 775, 811, 846, 864, 908, 948, 977, 996, 1012, 1018, 1047, 1060, 1096, 1108, 1126, 1147, 1175, 1176, 1200, 1270, 1284, 1328, 1344, 1352, 1365, 1386, 1419, 1480, 1493, 1507, 1514, 1521, 1549, 1629, 1652, 1726, 2176, 3041, 3045, 3068, 3100, 3120, 3126, 3178, 3187, 3197, 3206, 3213, 3460, 3653
Zero-point energy: 139.0 kcal/mol
Entropy at 298.15 K (vibrations below 60 cm^-1 counted as 60): 489.3 J/(mol K)
Rotational constants (GHz): 1.575, 0.335, 0.290